## Conformers (computed, isolated molecules, atoms numbered as in the SMILES, hydrogens last, ±0.1 kcal/mol)

### C[C@@H](/N=C/c1ccc2ncncc2c1)c1ccccc1S(N)(=O)=O

conformer: shape | energy above the lowest (kcal/mol)
1: C1-C2-N3-C4 -130°; N3-C4-C5-C6 -2°; C1-C2-C15-C16 -69°; C19-C20-S21-N22 119°; C20-S21-N22-H39 139° | 0.00
2: C1-C2-N3-C4 -128°; N3-C4-C5-C6 1°; C1-C2-C15-C16 -65°; C19-C20-S21-N22 119°; C20-S21-N22-H39 142° | 0.00
3: C1-C2-N3-C4 -125°; N3-C4-C5-C6 -1°; C1-C2-C15-C16 -70°; C19-C20-S21-N22 2°; C20-S21-N22-H39 -118° | 0.38
4: C1-C2-N3-C4 -6°; N3-C4-C5-C6 13°; C1-C2-C15-C16 92°; C19-C20-S21-N22 106°; C20-S21-N22-H39 -73°; hydrogen bond N22-H···N3 2.09 Å | 0.65
5: C1-C2-N3-C4 -121°; N3-C4-C5-C6 179°; C1-C2-C15-C16 -77°; C19-C20-S21-N22 4°; C20-S21-N22-H39 114° | 1.24

### C[C@@H](/N=C/c1cccc(CN)c1)Oc1ccccc1

1: C1-C2-N3-C4 111°; N3-C4-C5-C6 -178°; C8-C9-C10-N11 43°; C9-C10-N11-H30 66°; C1-C2-O13-C14 160° | 0.00
2: C1-C2-N3-C4 111°; N3-C4-C5-C6 0°; C8-C9-C10-N11 -148°; C9-C10-N11-H30 66°; C1-C2-O13-C14 160° | 0.12
3: C1-C2-N3-C4 112°; N3-C4-C5-C6 -179°; C8-C9-C10-N11 -87°; C9-C10-N11-H30 58°; C1-C2-O13-C14 160° | 0.14
4: C1-C2-N3-C4 110°; N3-C4-C5-C6 -179°; C8-C9-C10-N11 83°; C9-C10-N11-H30 57°; C1-C2-O13-C14 161° | 0.15